Bond dissociation enthalpies (calculated, isolated molecules, 298.15 K, machine-learned potential, ±0.02 eV)

CC(=O)N=CC(F)F:

bond: radicals formed; bond dissociation enthalpy (eV)
- C-F: CC(=O)N=C[CH]F + [F]; 4.517
- C-H: CC(=O)N=[C]C(F)F + [H]; 4.350
- C-H: [CH2]C(=O)N=CC(F)F + [H]; 4.205
- C-C: [CH]=NC(C)=O + F[CH]F; 3.958
- C-H: CC(=O)N=C[C](F)F + [H]; 3.893
- C-N: C[C]=O + [N]=CC(F)F; 3.321
- C-C: [CH3] + O=[C]N=CC(F)F; 3.103

CC(C)(C)CNCC=O:

- C-H: [CH2]C(C)(C)CNCC=O + [H]; 4.448
- N-H: CC(C)(C)C[N]CC=O + [H]; 4.086
- C-H: CC(C)(C)[CH]NCC=O + [H]; 3.992
- C-H: CC(C)(C)CNC[C]=O + [H]; 3.827
- C-C: [CH3] + C[C](C)CNCC=O; 3.780
- C-N: [CH2]C(C)(C)C + [NH]CC=O; 3.617
- C-C: C[C](C)C + [CH2]NCC=O; 3.432
- C-C: [CH2]NCC(C)(C)C + [CH]=O; 3.286
- C-N: CC(C)(C)C[NH] + [CH2]C=O; 3.240
- C-H: CC(C)(C)CN[CH]C=O + [H]; 3.123

NCCOC(=O)CCO:

- O-H: NCCOC(=O)CC[O] + [H]; 4.664
- N-H: [NH]CCOC(=O)CCO + [H]; 4.389
- C-O: NCC[O] + O=[C]CCO; 4.382
- C-H: NC[CH]OC(=O)CCO + [H]; 4.272
- C-O: [CH2]CC(=O)OCCN + [OH]; 4.177
- C-H: NCCOC(=O)[CH]CO + [H]; 4.175
- C-C: NCCO[C]=O + [CH2]CO; 4.150
- C-H: NCCOC(=O)C[CH]O + [H]; 4.077
- C-O: [CH2]CN + [O]C(=O)CCO; 3.992
- C-H: N[CH]COC(=O)CCO + [H]; 3.980
- C-N: [NH2] + [CH2]COC(=O)CCO; 3.771
- C-C: [CH2]C(=O)OCCN + [CH2]O; 3.701
- C-C: [CH2]N + [CH2]OC(=O)CCO; 3.602

NN1CC(Br)CC1=O:

- C-H: NN1C[C](Br)CC1=O + [H]; 4.214
- C-H: NN1CC(Br)[CH]C1=O + [H]; 4.065
- C-H: NN1[CH]C(Br)CC1=O + [H]; 3.845
- N-H: [NH]N1CC(Br)CC1=O + [H]; 3.596
- N-N: [NH2] + O=C1CC(Br)C[N]1; 3.301
- C-Br: NN1C[CH]CC1=O + [Br]; 2.955

CNc1cccnc1F:

- C-F: CNc1[c]nccc1 + [F]; 5.445
- C-H: CNc1c[c]cnc1F + [H]; 4.943
- C-H: CNc1[c]ccnc1F + [H]; 4.914
- C-H: CNc1cc[c]nc1F + [H]; 4.783
- C-N: C[NH] + Fc1[c]cccn1; 4.477
- C-H: [CH2]Nc1cccnc1F + [H]; 3.969
- N-H: C[N]c1cccnc1F + [H]; 3.961
- C-N: [CH3] + [NH]c1cccnc1F; 3.168

Brc1nnc[nH]1:

- C-H: Brc1nn[c][nH]1 + [H]; 5.142
- N-H: BrC1=NN=C[N]1 + [H]; 4.301
- C-Br: [Br] + [c]1nnc[nH]1; 3.658